Deprotonation enthalpies (computed, isolated molecules, 298.15 K, from a machine-learned potential, ±0.5 kcal/mol)

CCCC(=O)NCOC:

ion formed	atom	deprotonation enthalpy (kcal/mol)
CCCC(=O)[N-]COC	N	356.3
CC[CH-]C(=O)NCOC	C	370.6

CCn1ccc(N)n1:

ion formed	atom	deprotonation enthalpy (kcal/mol)
CCn1ccc([NH-])n1	N	375.0